Proton affinities of O=C(O)C(NCl)c1ccc(F)cc1 (computed, gas phase, 298.15 K, from a machine-learned potential, ±0.6 kcal/mol)

ion formed                    atom  proton affinity (kcal/mol)
O=C(O)C([NH2+]Cl)c1ccc(F)cc1  N     205.7
OC(=[OH+])C(NCl)c1ccc(F)cc1   O     196.8